Reaction enthalpies from bond strengths (calculated, isolated molecules, 298.15 K, bond dissociation enthalpies in kcal/mol, ±0.6 kcal/mol)

FC(F)(F)c1ccc(CCBr)cc1 + ClCl → FC(F)(F)c1ccc(C(Cl)CBr)cc1 + Cl; broken C-H in FC(F)(F)c1ccc(CCBr)cc1 87.0, Cl-Cl in ClCl 57.8; formed C-Cl in FC(F)(F)c1ccc(C(Cl)CBr)cc1 70.2, H-Cl in Cl 103.0; ΔH 144.8 - 173.2 = -28.4 kcal/mol

CC(=O)C1CCOC1=O + N → CN + O=CC1CCOC1=O; broken C-C in CC(=O)C1CCOC1=O 88.5, N-H in N 107.2; formed C-N in CN 84.2, C-H in O=CC1CCOC1=O 91.8; ΔH 195.7 - 176.0 = 19.7 kcal/mol